Computed acidities (gas phase, 298.15 K, machine-learned potential, ±0.4 kcal/mol)

N#CC(Cl)Cl:

ion formed: atom; deprotonation enthalpy (kcal/mol)
- N#C[C-](Cl)Cl: C; 348.0

C=Cc1csc(O)n1:

- C=Cc1csc([O-])n1: O; 329.9